Geometry and vibrations (calculated, isolated molecules, Å, at the energy minimum):

COc1cc2nncnc2nn1, C6H5N5O

17
COc1cc2nncnc2nn1 C6H5N5O
H -0.68 -3.94 1.71
N 0.15 2.66 -2.40
H -1.00 -2.37 2.50
C -0.24 -1.09 0.28
C -0.05 0.78 -1.12
N 0.54 0.87 1.22
C 0.61 3.29 -1.26
N -0.18 1.42 -2.33
H 0.87 4.33 -1.41
H -0.76 -1.14 -1.82
C -0.40 -0.56 -0.99
N 0.76 2.78 -0.07
H 0.66 -2.83 2.09
O -0.56 -2.37 0.47
C -0.38 -2.90 1.78
C 0.42 1.47 0.02
N 0.21 -0.39 1.34

Harmonic vibrations (cm^-1): 77, 120, 181, 207, 214, 286, 362, 443, 447, 468, 534, 568, 604, 636, 721, 768, 799, 839, 901, 919, 962, 984, 1007, 1049, 1119, 1184, 1193, 1222, 1266, 1286, 1342, 1392, 1442, 1458, 1498, 1500, 1508, 1569, 1592, 1634, 3066, 3150, 3179, 3214, 3223
Zero-point energy: 74.5 kcal/mol
Entropy at 298.15 K (vibrations below 60 cm^-1 counted as 60): 391.9 J/(mol K)
Rotational constants (GHz): 3.010, 0.626, 0.520

COc1cc2nnoc2c(/C=C/C(C)C)n1, C11H13N3O2

29
COc1cc2nnoc2c(/C=C/C(C)C)n1 C11H13N3O2
C -0.92 -1.29 0.31
H 3.17 2.61 -2.44
H 1.86 3.54 1.73
H 0.54 4.25 0.79
C -1.93 -1.93 1.22
C 1.86 2.49 -0.72
C -0.41 -0.07 0.50
O 2.23 3.72 -0.30
C 1.63 4.19 0.90
N 2.38 -0.04 -3.35
H -1.11 -3.93 1.03
C 0.56 0.59 -0.36
C 2.04 0.76 -2.26
H -3.01 -2.93 -0.37
H -3.95 -2.69 1.10
C -3.21 -2.24 0.45
C 2.45 2.03 -1.89
H -0.44 -3.01 2.38
C -1.35 -3.22 1.82
H -0.61 -1.88 -0.55
C 1.11 0.05 -1.52
H -2.15 -1.23 2.02
H -3.64 -1.33 0.03
N 0.97 1.81 0.00
H 2.05 5.18 1.05
N 1.76 -1.12 -3.30
H -2.08 -3.68 2.48
H -0.71 0.52 1.36
O 0.91 -1.14 -2.12

Harmonic vibrations (cm^-1): 28, 64, 76, 78, 102, 150, 187, 208, 214, 229, 230, 269, 288, 291, 369, 380, 402, 408, 440, 500, 561, 600, 607, 659, 664, 706, 728, 780, 825, 852, 873, 874, 934, 951, 975, 977, 987, 1007, 1066, 1112, 1133, 1166, 1185, 1188, 1207, 1215, 1270, 1277, 1315, 1332, 1346, 1355, 1381, 1401, 1420, 1430, 1460, 1489, 1494, 1495, 1496, 1505, 1509, 1512, 1518, 1642, 1655, 1697, 3030, 3032, 3038, 3055, 3104, 3109, 3118, 3120, 3133, 3157, 3169, 3172, 3243
Zero-point energy: 144.7 kcal/mol
Entropy at 298.15 K (vibrations below 60 cm^-1 counted as 60): 514.6 J/(mol K)
Rotational constants (GHz): 0.739, 0.326, 0.238

COc1cc2nnoc2cc1C#Cc1nnc(CO)cc1CCO, C16H14N4O4

38
COc1cc2nnoc2cc1C#Cc1nnc(CO)cc1CCO C16H14N4O4
C -0.52 -3.24 -4.16
C 3.09 0.12 2.71
C 1.88 -0.04 1.82
H 3.87 -0.56 2.37
H -2.70 0.16 -4.85
C -0.33 0.19 -0.03
C -1.43 -2.18 -4.15
H 1.45 -1.03 1.99
H 1.51 1.88 3.83
H -2.15 -2.06 -4.94
H -1.95 4.38 3.23
H -0.49 3.29 5.15
N -1.24 1.99 1.16
N 0.60 -5.01 -4.70
C -1.35 -1.32 -3.07
H 0.52 4.41 4.24
C 0.80 0.99 2.01
O -2.15 -0.25 -2.90
C 0.51 -2.58 -2.07
C -0.35 -0.59 -0.95
C -0.26 1.09 1.08
O 2.72 -0.17 4.05
H 3.48 1.14 2.63
N -0.33 -4.27 -5.07
H 2.20 -0.01 0.78
H 3.51 -0.20 4.59
N -1.24 2.85 2.17
C 0.77 1.89 3.05
H -3.83 -0.87 -3.93
C -0.40 3.83 4.20
H -3.68 0.86 -3.55
C -0.38 -1.51 -2.04
C 0.42 -3.43 -3.16
C -0.29 2.81 3.09
H 1.24 -2.72 -1.28
C -3.15 -0.02 -3.87
O -1.50 4.68 4.03
O 1.14 -4.52 -3.45

Harmonic vibrations (cm^-1): 8, 20, 28, 42, 52, 79, 85, 92, 111, 142, 156, 172, 177, 202, 239, 252, 263, 269, 271, 311, 366, 368, 389, 398, 415, 428, 432, 449, 456, 490, 498, 529, 576, 596, 604, 631, 643, 653, 698, 725, 754, 760, 772, 774, 814, 853, 872, 879, 885, 924, 932, 993, 1003, 1038, 1058, 1077, 1100, 1107, 1131, 1149, 1177, 1180, 1183, 1217, 1228, 1245, 1251, 1254, 1266, 1268, 1283, 1310, 1319, 1345, 1368, 1375, 1411, 1438, 1451, 1460, 1463, 1472, 1482, 1502, 1508, 1512, 1514, 1518, 1531, 1574, 1638, 1640, 1663, 2284, 3007, 3008, 3024, 3035, 3038, 3061, 3082, 3096, 3169, 3205, 3226, 3242, 3696, 3858
Zero-point energy: 179.1 kcal/mol
Entropy at 298.15 K (vibrations below 60 cm^-1 counted as 60): 647.2 J/(mol K)
Rotational constants (GHz): 0.432, 0.097, 0.080

COc1cc2nnoc2cc1Cc1cccc(O)n1, C13H11N3O3

30
COc1cc2nnoc2cc1Cc1cccc(O)n1 C13H11N3O3
C -2.44 -2.11 0.01
C -0.21 -0.81 -3.25
H 0.30 -1.73 -2.99
C 3.50 1.06 1.34
C -1.12 -0.50 -1.09
H -2.01 0.59 2.03
N 1.14 1.21 1.76
C 1.98 1.56 -0.45
H 4.48 0.89 1.75
N -3.15 -3.27 0.29
N -3.64 -3.20 1.44
C 3.28 1.34 0.01
C -1.95 -0.04 1.16
H 0.40 -0.23 -3.94
C -0.50 1.67 0.05
H 1.68 0.74 3.88
H -0.98 2.34 0.76
O 2.56 0.74 3.48
O -0.38 0.02 -2.11
H -1.17 -1.04 -3.72
H -0.54 2.12 -0.94
H -1.66 -2.40 -1.98
O -3.29 -1.92 2.04
H 1.78 1.77 -1.49
C -2.55 -1.30 1.11
C -1.72 -1.74 -1.13
C 0.94 1.48 0.46
H 4.12 1.39 -0.68
C -1.23 0.35 0.05
C 2.38 1.01 2.17

Harmonic vibrations (cm^-1): 16, 34, 45, 89, 126, 160, 175, 214, 222, 239, 267, 331, 351, 372, 393, 435, 444, 463, 485, 507, 522, 560, 572, 577, 630, 644, 671, 716, 748, 760, 762, 785, 797, 832, 850, 868, 885, 898, 938, 994, 1001, 1002, 1010, 1061, 1096, 1148, 1159, 1179, 1182, 1184, 1207, 1229, 1262, 1268, 1274, 1312, 1318, 1352, 1367, 1396, 1451, 1471, 1481, 1491, 1500, 1505, 1509, 1512, 1520, 1633, 1649, 1660, 1669, 3023, 3073, 3093, 3133, 3159, 3193, 3218, 3218, 3228, 3239, 3790
Zero-point energy: 142.7 kcal/mol
Entropy at 298.15 K (vibrations below 60 cm^-1 counted as 60): 517.0 J/(mol K)
Rotational constants (GHz): 0.603, 0.255, 0.200

COc1ccc(Br)c(CF)n1, C7H7BrFNO

18
COc1ccc(Br)c(CF)n1 C7H7BrFNO
C -0.02 0.05 -1.95
H -2.78 0.76 0.81
H 2.01 0.12 -2.63
O -2.15 -0.05 -0.99
H 2.29 -0.73 2.16
C 1.00 -0.02 0.60
H -0.48 0.08 -2.93
C 1.86 0.04 -0.48
H -2.74 -1.01 0.75
C 1.34 0.07 -1.78
H 0.63 -0.27 2.67
H -3.98 -0.12 -0.18
C -0.82 -0.02 -0.80
Br 3.73 0.05 -0.24
C -2.96 -0.11 0.18
F 1.94 1.23 2.37
C 1.47 -0.03 2.02
N -0.34 -0.05 0.42

Harmonic vibrations (cm^-1): 54, 66, 131, 138, 178, 204, 232, 267, 317, 338, 411, 468, 512, 573, 655, 682, 741, 795, 846, 952, 986, 1016, 1054, 1058, 1080, 1149, 1185, 1212, 1224, 1260, 1305, 1364, 1393, 1445, 1463, 1496, 1505, 1509, 1512, 1617, 1634, 3057, 3076, 3136, 3145, 3172, 3207, 3224
Zero-point energy: 83.0 kcal/mol
Entropy at 298.15 K (vibrations below 60 cm^-1 counted as 60): 433.2 J/(mol K)
Rotational constants (GHz): 1.545, 0.463, 0.367